## Calculated tautomers (isolated molecules, 298.15 K, ±4 kJ/mol)

tautomer A                                            tautomer B                                          ΔH (A to B) (kJ/mol)  ΔG (A to B) (kJ/mol)  B at equilibrium (%)
CC(=C1NON=C1C(F)(F)F)c1nc(C(=N)O)no1                  CC(c1nc(C(N)=O)no1)c1nonc1C(F)(F)F                  -135.1                -135.3                >99
CC(=C1NC(C(=N)O)=NO1)c1nonc1C(F)(F)F                  CC(c1nc(C(N)=O)no1)c1nonc1C(F)(F)F                  -97.1                 -98.3                 >99
C=C(C1=NC(=C(N)O)NO1)c1nonc1C(F)(F)F                  CC(c1nc(C(N)=O)no1)c1nonc1C(F)(F)F                  -194.4                -196.1                >99
C=C(C1=NC(C(N)=O)NO1)c1nonc1C(F)(F)F                  CC(c1nc(C(N)=O)no1)c1nonc1C(F)(F)F                  -111.8                -113.1                >99
CC(=C1c2nnsc2C=CC1C(=O)O)c1nc(Cl)c([N+](=O)[O-])o1    CC(c1nc(Cl)c([N+](=O)[O-])o1)c1c(C(=O)O)ccc2snnc12  -94.2                 -92.1                 >99
CC(c1nc(Cl)c([N+](=O)[O-])o1)=c1c(C(=O)O)ccc2c1=NNS2  CC(c1nc(Cl)c([N+](=O)[O-])o1)c1c(C(=O)O)ccc2snnc12  -148.0                -147.3                >99
CC(c1nc(Cl)c([N+](=O)[O-])o1)=c1c(=C(O)O)ccc2snnc12   CC(c1nc(Cl)c([N+](=O)[O-])o1)c1c(C(=O)O)ccc2snnc12  -153.2                -153.0                >99
CC(=C1NC(Cl)=C([N+](=O)[O-])O1)c1c(C(=O)O)ccc2snnc12  CC(c1nc(Cl)c([N+](=O)[O-])o1)c1c(C(=O)O)ccc2snnc12  -86.3                 -83.1                 >99
CC(=C1NC(=NN)NO1)C1CCC(Sc2ccn[nH]2)C1                 CC(c1nc(NN)no1)C1CCC(Sc2cc[nH]n2)C1                 -147.9                -137.0                >99
CC(=C1N=C(NN)NO1)C1CCC(Sc2cc[nH]n2)C1                 CC(c1nc(NN)no1)C1CCC(Sc2cc[nH]n2)C1                 -132.8                -122.7                >99
CC(=C1NC(NN)=NO1)C1CCC(Sc2ccn[nH]2)C1                 CC(c1nc(NN)no1)C1CCC(Sc2cc[nH]n2)C1                 -125.2                -113.8                >99
CC(c1nc(=NN)[nH]o1)C1CCC(Sc2ccn[nH]2)C1               CC(c1nc(NN)no1)C1CCC(Sc2cc[nH]n2)C1                 -62.8                 -62.6                 >99